Isomers, computed (isolated molecules, 298.15 K)

**C8H15FO (±0.2 kcal/mol)**

isomer,enthalpy above the lowest of these (kcal/mol)
CCO[C@H]1CCC[C@H](F)C1,0.0
CCO[C@H]1CCC[C@@H](F)C1,0.4

**C8H6ClFO (±0.5 kcal/mol)**

isomer,enthalpy above the lowest of these (kcal/mol)
O=C(CCl)c1cccc(F)c1,0.0
O=CCc1ccc(Cl)cc1F,3.6

**C14H18FN5O2 (±0.3 kcal/mol)**

isomer,enthalpy above the lowest of these (kcal/mol)
O=C(N1C[C@](F)(CO)CC[C@@H]1Nc1ncc[nH]1)n1cccc1,0.0
O=C(N1C[C@](F)(CO)CC[C@H]1Nc1ncc[nH]1)n1cccc1,5.5

**C12H13FN4O2S (±0.9 kcal/mol)**

isomer,enthalpy above the lowest of these (kcal/mol)
O=S(=O)(Nc1cc2ncccc2nn1)[C@H]1CCC[C@@H]1F,0.0
CCOc1ccc(C[C@](F)(/C=N/O)c2nnsn2)cc1,41.9